## Conformers, computed (isolated molecules, atoms numbered as in the SMILES, hydrogens last, ±0.004 eV)

### C=C(C)C[C@H](C#N)CN

| conformer | shape | ΔE (eV) |
| --- | --- | --- |
| 1 | C1-C2-C4-C5 -120°; C2-C4-C5-C6 -178°; C4-C5-C8-N9 -177°; C5-C8-N9-H20 -69° | 0.000 |
| 2 | C1-C2-C4-C5 -110°; C2-C4-C5-C6 -174°; C4-C5-C8-N9 62°; C5-C8-N9-H20 -170° | 0.002 |
| 3 | C1-C2-C4-C5 -120°; C2-C4-C5-C6 179°; C4-C5-C8-N9 61°; C5-C8-N9-H20 57° | 0.004 |
| 4 | C1-C2-C4-C5 110°; C2-C4-C5-C6 -63°; C4-C5-C8-N9 179°; C5-C8-N9-H20 59° | 0.021 |
| 5 | C1-C2-C4-C5 -2°; C2-C4-C5-C6 -67°; C4-C5-C8-N9 179°; C5-C8-N9-H20 -60° | 0.030 |

### C#CCOCOCOC(C)=O

| conformer | shape | ΔE (eV) |
| --- | --- | --- |
| 1 | C2-C3-O4-C5 -64°; C3-O4-C5-O6 -64°; O4-C5-O6-C7 -66°; C5-O6-C7-O8 172°; O6-C7-O8-C9 -80° | 0.000 |
| 2 | C2-C3-O4-C5 174°; C3-O4-C5-O6 -66°; O4-C5-O6-C7 -59°; C5-O6-C7-O8 90°; O6-C7-O8-C9 -161° | 0.022 |
| 3 | C2-C3-O4-C5 -92°; C3-O4-C5-O6 62°; O4-C5-O6-C7 66°; C5-O6-C7-O8 74°; O6-C7-O8-C9 176° | 0.032 |
| 4 | C2-C3-O4-C5 178°; C3-O4-C5-O6 68°; O4-C5-O6-C7 69°; C5-O6-C7-O8 74°; O6-C7-O8-C9 177° | 0.038 |

### O=C(COC(F)(F)F)C[C@H](O)c1cccs1

| conformer | shape | ΔE (eV) |
| --- | --- | --- |
| 1 | O1-C2-C3-O4 -159°; C2-C3-O4-C5 88°; C3-O4-C5-F6 65°; O1-C2-C9-C10 -33°; C2-C9-C10-O11 65°; hydrogen bond O11-H···O1 2.03 Å | 0.000 |
| 2 | O1-C2-C3-O4 -156°; C2-C3-O4-C5 -175°; C3-O4-C5-F6 -60°; O1-C2-C9-C10 -65°; C2-C9-C10-O11 66°; hydrogen bond O11-H···O1 2.03 Å | 0.006 |
| 3 | O1-C2-C3-O4 178°; C2-C3-O4-C5 176°; C3-O4-C5-F6 179°; O1-C2-C9-C10 4°; C2-C9-C10-O11 -62°; hydrogen bond O11-H···O1 2.12 Å | 0.008 |
| 4 | O1-C2-C3-O4 -5°; C2-C3-O4-C5 99°; C3-O4-C5-F6 -54°; O1-C2-C9-C10 -61°; C2-C9-C10-O11 65°; hydrogen bond O11-H···O1 2.01 Å | 0.028 |
| 5 | O1-C2-C3-O4 -2°; C2-C3-O4-C5 -95°; C3-O4-C5-F6 52°; O1-C2-C9-C10 -58°; C2-C9-C10-O11 65°; hydrogen bond O11-H···O1 2.00 Å | 0.042 |

### CC(=O)[C@H]1CCC[C@]1(CS[C@H]1CCSC1)OC(=O)c1cncnn1

| conformer | shape | ΔE (eV) |
| --- | --- | --- |
| 1 | C1-C2-C4-C5 93°; C7-C8-C9-S10 168°; C8-C9-S10-C11 80°; C9-S10-C11-C12 65°; C7-C8-O16-C17 66° | 0.000 |
| 2 | C1-C2-C4-C5 143°; C7-C8-C9-S10 -49°; C8-C9-S10-C11 -73°; C9-S10-C11-C12 -176°; C7-C8-O16-C17 -174° | 0.041 |
| 3 | C1-C2-C4-C5 91°; C7-C8-C9-S10 -68°; C8-C9-S10-C11 -162°; C9-S10-C11-C12 -53°; C7-C8-O16-C17 176° | 0.058 |
| 4 | C1-C2-C4-C5 88°; C7-C8-C9-S10 -68°; C8-C9-S10-C11 92°; C9-S10-C11-C12 73°; C7-C8-O16-C17 -179° | 0.067 |
| 5 | C1-C2-C4-C5 122°; C7-C8-C9-S10 -72°; C8-C9-S10-C11 -178°; C9-S10-C11-C12 178°; C7-C8-O16-C17 178° | 0.079 |

### CC(=O)[C@H]1CCC[C@]1(CS[C@@H]1CCSC1)OC(=O)c1cncnn1

| conformer | shape | ΔE (eV) |
| --- | --- | --- |
| 1 | C1-C2-C4-C5 90°; C7-C8-C9-S10 160°; C8-C9-S10-C11 86°; C9-S10-C11-C12 43°; C7-C8-O16-C17 63° | 0.000 |
| 2 | C1-C2-C4-C5 117°; C7-C8-C9-S10 -40°; C8-C9-S10-C11 -78°; C9-S10-C11-C12 84°; C7-C8-O16-C17 -172° | 0.028 |
| 3 | C1-C2-C4-C5 132°; C7-C8-C9-S10 -172°; C8-C9-S10-C11 -175°; C9-S10-C11-C12 -173°; C7-C8-O16-C17 70° | 0.063 |
| 4 | C1-C2-C4-C5 134°; C7-C8-C9-S10 -66°; C8-C9-S10-C11 -153°; C9-S10-C11-C12 69°; C7-C8-O16-C17 178° | 0.095 |
| 5 | C1-C2-C4-C5 99°; C7-C8-C9-S10 177°; C8-C9-S10-C11 -149°; C9-S10-C11-C12 -70°; C7-C8-O16-C17 65° | 0.124 |